**Calculated bond dissociation enthalpy by substituent (isolated molecules, 298.15 K, ±0.5 kcal/mol)**

substituent,molecule,product,bond dissociation enthalpy (kcal/mol)
tert-butyl,CC(C)(C)CNCCc1ccccc1,CC(C)(C)C[N]CCc1ccccc1 + [H],93.8
methyl,CCNCCc1ccccc1,CC[N]CCc1ccccc1 + [H],94.0
aminomethyl,NCCNCCc1ccccc1,NCC[N]CCc1ccccc1 + [H],94.0
isopropyl,CC(C)CNCCc1ccccc1,CC(C)C[N]CCc1ccccc1 + [H],94.1
methylsulfonyl,CS(=O)(=O)CNCCc1ccccc1,CS(=O)(=O)C[N]CCc1ccccc1 + [H],94.6
benzyl,c1ccc(CCNCCc2ccccc2)cc1,c1ccc(CC[N]CCc2ccccc2)cc1 + [H],94.7
hydroxymethyl,OCCNCCc1ccccc1,OCC[N]CCc1ccccc1 + [H],95.1
vinyl,C=CCNCCc1ccccc1,C=CC[N]CCc1ccccc1 + [H],95.2
phenyl,c1ccc(CCNCc2ccccc2)cc1,c1ccc(CC[N]Cc2ccccc2)cc1 + [H],95.4
carbamoyl,NC(=O)CNCCc1ccccc1,NC(=O)C[N]CCc1ccccc1 + [H],95.5
methylthio,CSCNCCc1ccccc1,CSC[N]CCc1ccccc1 + [H],95.6
hydroxy,OCNCCc1ccccc1,OC[N]CCc1ccccc1 + [H],96.4
acetyl,CC(=O)CNCCc1ccccc1,CC(=O)C[N]CCc1ccccc1 + [H],96.5
methoxy,COCNCCc1ccccc1,COC[N]CCc1ccccc1 + [H],97.6
cyano,N#CCNCCc1ccccc1,N#CC[N]CCc1ccccc1 + [H],97.7
acetoxy,CC(=O)OCNCCc1ccccc1,CC(=O)OC[N]CCc1ccccc1 + [H],99.6
fluoro,FCNCCc1ccccc1,FC[N]CCc1ccccc1 + [H],100.1
chloro,ClCNCCc1ccccc1,ClC[N]CCc1ccccc1 + [H],100.2
bromo,BrCNCCc1ccccc1,BrC[N]CCc1ccccc1 + [H],100.4
nitro,O=[N+]([O-])CNCCc1ccccc1,O=[N+]([O-])C[N]CCc1ccccc1 + [H],101.2